**Computed conformers (isolated molecules, atoms numbered as in the SMILES, hydrogens last, machine-learned potential, ±0.1 kcal/mol)**

**C#C[C@@]1(B(O)O)CCO[C@@H]2[C@H](CCO)C[C@@H](C(C)=O)[C@H]2C1**

| conformer | shape | energy above the lowest (kcal/mol) |
| --- | --- | --- |
| 1 | C2-C3-B4-O5 84°; C3-B4-O5-H23 -177°; C3-B4-O6-H24 175°; C10-C11-C12-C13 80°; C11-C12-C13-O14 63° | 0.00 |
| 2 | C2-C3-B4-O5 171°; C3-B4-O5-H23 -1°; C3-B4-O6-H24 2°; C10-C11-C12-C13 71°; C11-C12-C13-O14 62° | 0.89 |
| 3 | C2-C3-B4-O5 -92°; C3-B4-O5-H23 176°; C3-B4-O6-H24 -176°; C10-C11-C12-C13 174°; C11-C12-C13-O14 178° | 2.61 |
| 4 | C2-C3-B4-O5 84°; C3-B4-O5-H23 -177°; C3-B4-O6-H24 175°; C10-C11-C12-C13 162°; C11-C12-C13-O14 59° | 3.63 |

**C#C[C@@]1(B(O)O)CO[C@H](C(N)=O)C1**

| conformer | shape | energy above the lowest (kcal/mol) |
| --- | --- | --- |
| 1 | C2-C3-B4-O5 -117°; C3-B4-O5-H15 -9°; C3-B4-O6-H16 -179°; O8-C9-C10-N11 28°; C9-C10-N11-H20 -176°; hydrogen bond O5-H···O12 2.05 Å | 0.00 |
| 2 | C2-C3-B4-O5 -167°; C3-B4-O5-H15 3°; C3-B4-O6-H16 -5°; O8-C9-C10-N11 125°; C9-C10-N11-H20 -10°; hydrogen bond O5-H···O12 1.81 Å | 1.45 |
| 3 | C2-C3-B4-O5 3°; C3-B4-O5-H15 -1°; C3-B4-O6-H16 2°; O8-C9-C10-N11 -6°; C9-C10-N11-H20 13° | 2.70 |
| 4 | C2-C3-B4-O5 -83°; C3-B4-O5-H15 179°; C3-B4-O6-H16 -177°; O8-C9-C10-N11 -9°; C9-C10-N11-H20 14° | 4.14 |
| 5 | C2-C3-B4-O5 -83°; C3-B4-O5-H15 178°; C3-B4-O6-H16 -178°; O8-C9-C10-N11 -5°; C9-C10-N11-H20 9° | 5.12 |